## Electron affinities of radicals (calculated, gas phase, 298.15 K, machine-learned potential, ±2 kJ/mol)

radical	anion	electron affinity (kJ/mol)
CCSc1nnc([O])s1	CCSc1nnc([O-])s1	289